A relaxed molecule, calculated positions (bohr). Atoms in no particular order

atom  x (bohr)  y (bohr)  z (bohr)
H1    6.862     -2.543    -2.822
H2    -2.605    1.150     6.451
H3    0.140     0.345     -3.656
S4    5.954     -4.848    -3.332
C5    -1.212    0.239     2.729
O6    1.870     -3.848    0.645
C7    0.272     -0.431    -1.770
C8    -3.422    4.040     3.760
H9    -0.439    -1.556    3.300
C10   -2.037    3.365     -0.462
C11   2.696     -3.869    -3.847
F12   -4.595    5.492     5.483
H13   -1.891    4.003     -2.397
H14   1.709     -5.636    -4.244
C15   -2.427    1.743     4.506
H16   3.296     -4.975    0.453
H17   -4.059    6.688     0.779
H18   2.563     -2.662    -5.500
C19   -0.990    1.027     0.209
C20   -3.255    4.884     1.295
C21   1.569     -2.602    -1.583

SMILES: O/C(=C\c1ccc(F)cc1)CS